**Computed bond dissociation enthalpies (isolated molecules, 298.15 K, ±0.6 kcal/mol)**

C=CC1CCCC(C)O1:

bond	radicals formed	bond dissociation enthalpy (kcal/mol)
C-H	[CH]=CC1CCCC(C)O1 + hydrogen atom, [H]	111.4
C-H	C=[C]C1CCCC(C)O1 + hydrogen atom, [H]	109.5
C-H	[CH2]C1CCCC(C=C)O1 + hydrogen atom, [H]	102.8
C-H	C=CC1[CH]CCC(C)O1 + hydrogen atom, [H]	101.0
C-H	C=CC1CC[CH]C(C)O1 + hydrogen atom, [H]	100.6
C-H	C=CC1C[CH]CC(C)O1 + hydrogen atom, [H]	99.0
C-C	vinyl radical, [CH]=C + CC1CCC[CH]O1	98.1
C-H	C=CC1CCC[C](C)O1 + hydrogen atom, [H]	95.1
C-C	C=CC1CCC[CH]O1 + methyl radical, [CH3]	89.0
C-H	C=C[C]1CCCC(C)O1 + hydrogen atom, [H]	81.6

CC(C)(C)c1cccc2cc(C(=O)O)[nH]c12:

bond	radicals formed	bond dissociation enthalpy (kcal/mol)
C-H	CC(C)(C)c1cccc2[c]c(C(=O)O)[nH]c12 + hydrogen atom, [H]	120.7
C-C	CC(C)(C)c1cccc2c[c][nH]c12 + O=[C]O	116.1
C-H	CC(C)(C)c1cc[c]c2cc(C(=O)O)[nH]c12 + hydrogen atom, [H]	113.6
C-H	CC(C)(C)c1c[c]cc2cc(C(=O)O)[nH]c12 + hydrogen atom, [H]	113.0
O-H	CC(C)(C)c1cccc2cc(C([O])=O)[nH]c12 + hydrogen atom, [H]	111.4
C-H	CC(C)(C)c1[c]ccc2cc(C(=O)O)[nH]c12 + hydrogen atom, [H]	111.2
C-O	CC(C)(C)c1cccc2cc([C]=O)[nH]c12 + hydroxyl radical, [OH]	110.1
C-H	[CH2]C(C)(C)c1cccc2cc(C(=O)O)[nH]c12 + hydrogen atom, [H]	100.4
C-C	tert-butyl radical, C[C](C)C + O=C(O)c1cc2ccc[c]c2[nH]1	99.2
N-H	CC(C)(C)c1cccc2c1[N]C(C(=O)O)=C2 + hydrogen atom, [H]	94.8
C-C	methyl radical, [CH3] + C[C](C)c1cccc2cc(C(=O)O)[nH]c12	75.1

C=CC(F)(B(O)O)C(C)(CF)c1ncnc(C=NO)n1:

bond	radicals formed	bond dissociation enthalpy (kcal/mol)
B-O	C=CC(F)([B]O)C(C)(CF)c1ncnc(C=NO)n1 + hydroxyl radical, [OH]	152.3
O-H	C=CC(F)(B([O])O)C(C)(CF)c1ncnc(C=NO)n1 + hydrogen atom, [H]	115.0
C-H	[CH]=CC(F)(B(O)O)C(C)(CF)c1ncnc(C=NO)n1 + hydrogen atom, [H]	112.5
C-F	[CH2]C(C)(c1ncnc(C=NO)n1)C(F)(C=C)B(O)O + fluorine atom, [F]	111.5
C-H	C=[C]C(F)(B(O)O)C(C)(CF)c1ncnc(C=NO)n1 + hydrogen atom, [H]	109.0
C-H	C=CC(F)(B(O)O)C(C)(CF)c1n[c]nc(C=NO)n1 + hydrogen atom, [H]	108.3
C-C	C=CC(F)(B(O)O)C(C)(CF)c1n[c]ncn1 + [CH]=NO	107.4
C-H	C=CC(F)(B(O)O)C(C)(CF)c1ncnc([C]=NO)n1 + hydrogen atom, [H]	106.0
C-H	[CH2]C(CF)(c1ncnc(C=NO)n1)C(F)(C=C)B(O)O + hydrogen atom, [H]	102.2
C-H	C=CC(F)(B(O)O)C(C)([CH]F)c1ncnc(C=NO)n1 + hydrogen atom, [H]	100.6
C-F	C=C[C](B(O)O)C(C)(CF)c1ncnc(C=NO)n1 + fluorine atom, [F]	99.6
C-C	C=CC(F)(B(O)O)[C](C)CF + ON=Cc1n[c]ncn1	99.1
C-C	vinyl radical, [CH]=C + CC(CF)([C](F)B(O)O)c1ncnc(C=NO)n1	94.7
C-B	C=C[C](F)C(C)(CF)c1ncnc(C=NO)n1 + O[B]O	87.5
O-H	C=CC(F)(B(O)O)C(C)(CF)c1ncnc(C=N[O])n1 + hydrogen atom, [H]	82.3
C-C	C=CC(F)(B(O)O)[C](CF)c1ncnc(C=NO)n1 + methyl radical, [CH3]	80.8
C-C	C=CC(F)(B(O)O)[C](C)c1ncnc(C=NO)n1 + [CH2]F	77.0
N-O	C=CC(F)(B(O)O)C(C)(CF)c1ncnc(C=[N])n1 + hydroxyl radical, [OH]	64.2
C-C	C=C[C](F)B(O)O + C[C](CF)c1ncnc(C=NO)n1	56.2

N#Cc1ccc2nc(C(F)(F)F)[nH]c2c1:

bond	radicals formed	bond dissociation enthalpy (kcal/mol)
C-C	[C]#N + FC(F)(F)c1nc2cc[c]cc2[nH]1	133.6
C-F	N#Cc1ccc2nc([C](F)F)[nH]c2c1 + fluorine atom, [F]	118.3
C-H	N#Cc1[c]c2[nH]c(C(F)(F)F)nc2cc1 + hydrogen atom, [H]	115.7
C-H	N#Cc1c[c]c2nc(C(F)(F)F)[nH]c2c1 + hydrogen atom, [H]	115.7
C-H	N#Cc1[c]cc2nc(C(F)(F)F)[nH]c2c1 + hydrogen atom, [H]	115.1
C-C	N#Cc1ccc2n[c][nH]c2c1 + F[C](F)F	109.8
N-H	N#Cc1ccc2c(c1)[N]C(C(F)(F)F)=N2 + hydrogen atom, [H]	102.7

O=CCC=Cc1cccc(CO)c1:

bond	radicals formed	bond dissociation enthalpy (kcal/mol)
C-C	[CH]=CCC=O + OCc1c[c]ccc1	116.7
C-H	O=CCC=Cc1cc[c]c(CO)c1 + hydrogen atom, [H]	113.1
C-H	O=CCC=Cc1c[c]cc(CO)c1 + hydrogen atom, [H]	113.0
C-H	O=CCC=Cc1[c]ccc(CO)c1 + hydrogen atom, [H]	112.5
C-H	O=CCC=Cc1[c]c(CO)ccc1 + hydrogen atom, [H]	110.0
C-H	O=CC[C]=Cc1cccc(CO)c1 + hydrogen atom, [H]	109.4
O-H	[O]Cc1cccc(C=CCC=O)c1 + hydrogen atom, [H]	105.1
C-H	O=CCC=[C]c1cccc(CO)c1 + hydrogen atom, [H]	104.8
C-C	O=CCC=Cc1c[c]ccc1 + [CH2]O	99.2
C-C	[CH2]C=O + [CH]=Cc1cccc(CO)c1	94.7
C-H	O=[C]CC=Cc1cccc(CO)c1 + hydrogen atom, [H]	89.0
C-H	O=CCC=Cc1cccc([CH]O)c1 + hydrogen atom, [H]	83.2
C-O	[CH2]c1cccc(C=CCC=O)c1 + hydroxyl radical, [OH]	81.6
C-H	O=C[CH]C=Cc1cccc(CO)c1 + hydrogen atom, [H]	75.7
C-C	formyl radical, [CH]=O + [CH2]C=Cc1cccc(CO)c1	64.1